**Calculated geometry (gas phase, Å, at the energy minimum)**

CN[C@@H]1c2ncsc2C[C@H]1CCC[C@@H]1CCCc2nnccc2C1, C19H26N4S:

Rotational constants (GHz): 0.510, 0.091, 0.083

50
CN[C@@H]1c2ncsc2C[C@H]1CCC[C@@H]1CCCc2nnccc2C1 C19H26N4S
H 2.568 -1.453 -1.463
H 1.981 1.043 5.325
C -3.109 0.067 1.464
C 2.019 -0.681 -2.012
H -1.378 -0.196 -0.825
N 1.894 0.453 -1.099
H -0.411 -2.789 0.455
H -0.799 -2.777 -2.050
H -3.759 -0.776 1.216
H -1.078 1.663 0.984
C 0.656 -1.263 -2.484
H -3.318 0.847 0.722
C 0.863 0.894 3.478
H -4.570 0.790 2.839
H -2.336 -1.588 -0.362
H 2.822 0.663 -0.755
H -3.307 2.302 4.137
H -0.048 -0.430 -2.516
C -0.666 0.779 1.484
S 2.936 -0.684 -5.809
N 0.057 1.648 5.605
C 2.062 -0.981 -4.370
H 0.283 1.550 -1.889
C -0.379 1.097 2.919
C -1.659 -0.381 1.292
H 4.944 0.665 -5.356
N 3.869 0.264 -3.591
C 1.030 1.185 4.831
H 1.034 -2.822 -3.982
H -2.758 2.571 2.486
N -1.149 1.855 5.071
H 1.467 2.485 -0.992
H 1.687 0.518 2.886
C 2.710 -0.413 -3.322
H -0.032 -1.548 -4.562
C 1.350 1.667 -1.701
H 0.833 -3.174 -1.553
H 0.640 -1.398 0.254
C -2.772 1.847 3.306
H -3.344 -0.207 3.591
C -1.372 1.595 3.782
C -1.452 -1.004 -0.090
H -1.443 -1.148 2.046
C -0.227 -1.908 -0.166
C 4.099 0.201 -4.873
H 0.274 0.547 0.980
C 0.101 -2.361 -1.587
H 1.836 1.950 -2.640
C -3.499 0.579 2.847
C 0.848 -1.745 -3.951

CN[C@@H]1c2ncsc2C[C@H]1CCC[C@H]1CCCc2nnccc2C1, C19H26N4S:

Rotational constants (GHz): 0.463, 0.071, 0.067

50
CN[C@@H]1c2ncsc2C[C@H]1CCC[C@H]1CCCc2nnccc2C1 C19H26N4S
H 4.591 0.059 -4.007
C 0.820 -0.640 -2.558
H 0.210 -2.253 -1.286
H -0.974 3.393 1.671
H 3.530 -2.006 -3.964
H -1.316 -1.045 -2.866
H 3.223 0.142 -5.134
C -1.372 3.142 2.645
C 0.744 -1.301 -1.193
H -1.722 -0.154 1.907
H 1.469 -2.542 -3.376
H 0.312 -1.017 -8.025
H 0.772 0.798 3.338
H 0.555 0.537 -0.112
H 1.351 0.310 -2.453
H 3.105 0.853 -3.520
H 1.761 -1.539 -0.872
N -2.443 2.621 5.110
C -2.271 3.993 3.284
C -1.775 -0.757 4.658
C -0.261 -0.496 -4.651
H -1.841 -1.542 5.413
C -0.724 -0.357 2.313
C -1.303 0.527 5.348
C 1.619 -1.479 -3.589
H -1.812 0.646 6.302
H -0.230 0.454 5.551
C 0.061 -0.439 -0.139
H -0.312 -2.104 1.146
H -2.789 -0.605 4.280
C -1.008 1.978 3.287
C -0.871 -1.260 3.538
C -1.588 1.764 4.550
S -1.044 -0.200 -6.141
H 1.119 -1.194 1.576
C 0.296 -0.950 -6.949
H 0.345 1.444 1.764
H -1.249 -2.228 3.202
N -2.791 3.743 4.478
N 1.247 -1.398 -6.178
H -2.594 4.918 2.827
C 0.083 -1.089 1.238
H -0.977 -0.252 -0.431
H 0.129 -1.446 3.946
C 0.918 -1.131 -4.876
C -0.069 0.989 2.664
C 3.507 0.014 -4.085
C -0.562 -0.325 -3.196
H -0.922 0.670 -2.934
N 3.053 -1.244 -3.503

CN[C@@H]1c2nn[nH]c2C[C@@H]2CCC[C@@]21N, C10H17N5:

Rotational constants (GHz): 0.876, 0.601, 0.407

32
CN[C@@H]1c2nn[nH]c2C[C@@H]2CCC[C@@]21N C10H17N5
C -0.497 0.631 -0.304
H 1.565 0.971 3.366
C -0.593 -1.916 -0.695
H 1.343 0.009 -1.264
H -0.781 2.601 -0.021
H -2.271 -0.633 -0.222
C -0.241 0.437 -2.713
N 0.972 -2.992 1.026
C 0.272 -1.959 0.509
H -2.133 1.735 0.223
N 1.037 1.565 1.371
C 0.620 -0.902 1.303
H -0.741 0.638 1.813
H -0.448 1.353 -3.261
H 1.004 1.728 -1.430
H 1.006 -3.953 0.734
H 1.969 2.636 2.899
H 0.331 -0.212 -3.375
C 0.091 0.485 1.116
C -1.339 -0.568 -0.789
H -2.389 0.474 -2.367
N -1.331 1.832 -0.391
H 0.028 -2.046 -1.586
C -1.567 -0.228 -2.265
N 1.501 -1.333 2.253
H -1.806 -1.118 -2.848
N 1.714 -2.606 2.082
H 1.928 1.321 0.956
H 0.294 2.199 3.212
H -1.319 -2.731 -0.702
C 1.234 1.840 2.793
C 0.547 0.741 -1.420